Heats of reaction (computed, isolated molecules, 298.15 K, ±2 to 5 kJ/mol):

reaction	type	heat of reaction (kJ/mol)	ΔG (kJ/mol)
COC(=O)c1ccc(C(N)=O)cc1 + O (water) → CO (methanol) + NC(=O)c1ccc(C(=O)O)cc1	hydrolysis of the C(=O)-O bond	21	16
COC(=O)c1ccc(C(N)=O)cc1 + C (methane) → COC(=O)c1ccc(C)cc1 + NC=O (formamide)	exchange of groups with methane	31	17
COC(=O)C(Oc1nccc(S(N)(=O)=O)n1)c1ccccc1 + C (methane) → CC(Oc1nccc(S(N)(=O)=O)n1)c1ccccc1 + COC=O (methyl formate)	exchange of groups with methane	21	11
COC(=O)C(Oc1nccc(S(N)(=O)=O)n1)c1ccccc1 + O[N+](=O)[O-] (nitric acid) → COC(=O)C(Oc1nccc(S(N)(=O)=O)n1)c1ccccc1[N+](=O)[O-] + O (water)	nitration of the aromatic ring with nitric acid	-100	-93
COCCN=C=S + C (methane) → CCOC + CN=C=S	exchange of groups with methane	17	7
COCCN=C=S + ClCl (chlorine) → S=C=NCCOCCl + Cl (hydrogen chloride)	chlorination of a saturated carbon	-135	-131
N#Cc1cccc(CCO)c1 + ClCl (chlorine) → N#Cc1cccc(CCO)c1Cl + Cl (hydrogen chloride)	chlorination of the aromatic ring	-115	-113
N#Cc1cccc(CCO)c1 + C (methane) → CCc1cccc(C#N)c1 + CO (methanol)	exchange of groups with methane	26	16
CN(C)C=CCBr + Br (hydrogen bromide) → CN(C)CC(Br)CBr	addition of hydrogen bromide to the C=C bond	-43	5
CN(C)C=CCBr + O (water) → CN(C)CC(O)CBr	addition of water to the C=C bond	-29	21
Clc1ccc2ccc(Cc3ccccc3)cc2n1 + ClCl (chlorine) → Clc1cccc(Cc2ccc3ccc(Cl)nc3c2)c1 + Cl (hydrogen chloride)	chlorination of the aromatic ring	-123	-120
Clc1ccc2ccc(Cc3ccccc3)cc2n1 + ClCl (chlorine) → Clc1ccc2c(Cl)cc(Cc3ccccc3)cc2n1 + Cl (hydrogen chloride)	chlorination of the aromatic ring	-122	-119
CC(=O)NC(O)C(=O)OCS(C)(=O)=O → CC(=O)NC(=O)C(=O)OCS(C)(=O)=O + [H][H] (hydrogen)	loss of hydrogen from the alcohol	72	34
CC(=O)NC(O)C(=O)OCS(C)(=O)=O + O (water) → CC(=O)O (acetic acid) + CS(=O)(=O)COC(=O)C(N)O	hydrolysis of the C(=O)-N bond	23	13
O=CC(Cc1ccccc1)c1cccs1 + C (methane) → CC=O (acetaldehyde) + c1ccc(CCc2cccs2)cc1	exchange of groups with methane	13	4
O=CC(Cc1ccccc1)c1cccs1 + ClCl (chlorine) → O=CC(Cl)(Cc1ccccc1)c1cccs1 + Cl (hydrogen chloride)	chlorination of a saturated carbon	-119	-115
CC(C)COC(=O)C(N)S(C)(=O)=O + ClCl (chlorine) → CC(C)C(Cl)OC(=O)C(N)S(C)(=O)=O + Cl (hydrogen chloride)	chlorination of a saturated carbon	-123	-120
CC(C)COC(=O)C(N)S(C)(=O)=O + O (water) → CC(C)CO + CS(=O)(=O)C(N)C(=O)O	hydrolysis of the C(=O)-O bond	28	20
CS(=O)(=O)C1CCCC(c2ccccc2)C1 + ClCl (chlorine) → CS(=O)(=O)C1CCCC(c2ccccc2Cl)C1 + Cl (hydrogen chloride)	chlorination of the aromatic ring	-122	-119
CS(=O)(=O)C1CCCC(c2ccccc2)C1 + ClCl (chlorine) → CS(=O)(=O)C1(Cl)CCCC(c2ccccc2)C1 + Cl (hydrogen chloride)	chlorination of a saturated carbon	-122	-118
CN(C)COC(=O)NC[N+](=O)[O-] + ClCl (chlorine) → CN(C)COC(=O)NC(Cl)[N+](=O)[O-] + Cl (hydrogen chloride)	chlorination of a saturated carbon	-96	-96
CN(C)COC(=O)NC[N+](=O)[O-] + O (water) → CN(C)COC(=O)O + NC[N+](=O)[O-]	hydrolysis of the C(=O)-N bond	29	19
CC(=O)NC1CCCCC1 (acetamidocyclohexane) + C (methane) → CC (ethane) + O=CNC1CCCCC1	exchange of groups with methane	36	36
CC(=O)NC1CCCCC1 (acetamidocyclohexane) + ClCl (chlorine) → CC(=O)NC1CCCC(Cl)C1 + Cl (hydrogen chloride)	chlorination of a saturated carbon	-133	-131